Reaction enthalpies from bond strengths (calculated, isolated molecules, 298.15 K, bond dissociation enthalpies in kJ/mol, machine-learned potential, ±2 kJ/mol)

C#CCOC(=O)C(O)C#C + chloromethane (CCl) -> methane (C) + C#CC(Cl)OC(=O)C(O)C#C
Broken: H-C in C#CCOC(=O)C(O)C#C 369.0, C-Cl in chloromethane (CCl) 349.7
Formed: H-C in methane (C) 438.0, C-Cl in C#CC(Cl)OC(=O)C(O)C#C 287.1
ΔH = 718.7 - 725.1 = -6.4 kJ/mol

C#CCOC(=O)C(O)C#N + hydrogen chloride (Cl) -> chloroacetylene (C#CCl) + COC(=O)C(O)C#N
Broken: C-C in C#CCOC(=O)C(O)C#N 509.5, Cl-H in hydrogen chloride (Cl) 431.1
Formed: C-Cl in chloroacetylene (C#CCl) 458.6, C-H in COC(=O)C(O)C#N 421.9
ΔH = 940.6 - 880.5 = 60.1 kJ/mol